**Calculated bond lengths and angles (gas phase, atoms numbered as in the SMILES, hydrogens last)**

CO/C(CO)=N\Cc1ccco1

bond: length (Å)
- C1-O2: 1.426
- O2-C3: 1.350
- C3-C4: 1.509
- C4-O5: 1.397
- C3=N6: 1.264
- N6-C7: 1.451
- C7-C8: 1.487
- C8:C9: 1.355
- C9:C10: 1.435
- C10:C11: 1.353
- C11:O12: 1.363
- O12:C8: 1.362

angle: value (degrees)
- C1-O2-C3: 118.8
- O2-C3-C4: 119.8
- O2-C3-N6: 121.7
- C4-C3-N6: 118.5
- C3-C4-O5: 110.7
- C3-N6-C7: 117.8
- N6-C7-C8: 109.8
- C7-C8-C9: 133.9
- C7-C8-O12: 115.6
- C9-C8-O12: 110.5
- C8-C9-C10: 106.1
- C9-C10-C11: 106.2
- C10-C11-O12: 110.5
- C11-O12-C8: 106.8

CO/C(CO)=N\Cc1cccs1

bond: length (Å)
- C1-O2: 1.426
- O2-C3: 1.350
- C3-C4: 1.509
- C4-O5: 1.396
- C3=N6: 1.265
- N6-C7: 1.461
- C7-C8: 1.498
- C8:C9: 1.367
- C9:C10: 1.422
- C10:C11: 1.365
- C11:S12: 1.712
- S12:C8: 1.720

angle: value (degrees)
- C1-O2-C3: 118.8
- O2-C3-C4: 119.6
- O2-C3-N6: 122.2
- C4-C3-N6: 118.2
- C3-C4-O5: 110.8
- C3-N6-C7: 118.4
- N6-C7-C8: 111.6
- C7-C8-C9: 127.8
- C7-C8-S12: 121.4
- C9-C8-S12: 110.8
- C8-C9-C10: 113.0
- C9-C10-C11: 112.3
- C10-C11-S12: 111.6
- C11-S12-C8: 92.3

CO/C(COC(C)=O)=N/CB(O)O

bond: length (Å)
- C1-O2: 1.426
- O2-C3: 1.348
- C3-C4: 1.513
- C4-O5: 1.428
- O5-C6: 1.340
- C6-C7: 1.494
- C6=O8: 1.209
- C3=N9: 1.261
- N9-C10: 1.456
- C10-B11: 1.589
- B11-O12: 1.353
- B11-O13: 1.365

angle: value (degrees)
- C1-O2-C3: 114.9
- O2-C3-C4: 110.8
- O2-C3-N9: 121.9
- C4-C3-N9: 127.3
- C3-C4-O5: 112.5
- C4-O5-C6: 114.6
- O5-C6-C7: 111.6
- O5-C6-O8: 123.2
- C7-C6-O8: 125.2
- C3-N9-C10: 120.4
- N9-C10-B11: 114.4
- C10-B11-O12: 125.3
- C10-B11-O13: 116.1
- O12-B11-O13: 118.5

CO/C(COC(C)=O)=N/CC(C)=O

bond: length (Å)
- C1-O2: 1.426
- O2-C3: 1.345
- C3-C4: 1.508
- C4-O5: 1.435
- O5-C6: 1.345
- C6-C7: 1.498
- C6=O8: 1.206
- C3=N9: 1.266
- N9-C10: 1.439
- C10-C11: 1.521
- C11-C12: 1.505
- C11=O13: 1.210

angle: value (degrees)
- C1-O2-C3: 115.5
- O2-C3-C4: 109.6
- O2-C3-N9: 120.9
- C4-C3-N9: 129.5
- C3-C4-O5: 111.2
- C4-O5-C6: 114.8
- O5-C6-C7: 111.0
- O5-C6-O8: 123.4
- C7-C6-O8: 125.6
- C3-N9-C10: 119.3
- N9-C10-C11: 114.0
- C10-C11-C12: 115.5
- C10-C11-O13: 122.0
- C12-C11-O13: 122.5

CO/C(COC(C)=O)=N\CC(C)=O

bond: length (Å)
- C1-O2: 1.426
- O2-C3: 1.354
- C3-C4: 1.498
- C4-O5: 1.435
- O5-C6: 1.350
- C6-C7: 1.499
- C6=O8: 1.202
- C3=N9: 1.267
- N9-C10: 1.443
- C10-C11: 1.525
- C11-C12: 1.507
- C11=O13: 1.208

angle: value (degrees)
- C1-O2-C3: 117.4
- O2-C3-C4: 118.8
- O2-C3-N9: 122.1
- C4-C3-N9: 119.1
- C3-C4-O5: 108.0
- C4-O5-C6: 114.4
- O5-C6-C7: 110.9
- O5-C6-O8: 123.1
- C7-C6-O8: 126.0
- C3-N9-C10: 116.1
- N9-C10-C11: 112.9
- C10-C11-C12: 115.0
- C10-C11-O13: 122.6
- C12-C11-O13: 122.3